## Heats of reaction (calculated, isolated molecules, 298.15 K, from a machine-learned potential, ±0.03 eV)

| reaction | heat of reaction (eV) | ΔG (eV) |
| --- | --- | --- |
| NS(=O)(=O)C1CCCOCC1 -> NS(=O)(=O)C1CC2OCCC21 + [H][H] | 1.193 | 0.821 |
| NS(=O)(=O)C1CC2(Cl)OCCC12 + Cl -> NS(=O)(=O)C1CC2OCCC21 + ClCl | 1.449 | 1.421 |
| CC(C1CCOC1)S(N)(=O)=O -> NS(=O)(=O)C1CC2OCCC21 + [H][H] | 1.262 | 0.874 |
| NS(=O)(=O)C1C(Cl)C2OCCC21 + Cl -> NS(=O)(=O)C1CC2OCCC21 + ClCl | 1.141 | 1.085 |
| NS(=O)(=O)C1CCC(Cl)(B(O)O)CN1 + Cl -> NS(=O)(=O)C1CCC(B(O)O)CN1 + ClCl | 1.438 | 1.371 |
| NS(=O)(=O)C1(Cl)CCC(B(O)O)CN1 + Cl -> NS(=O)(=O)C1CCC(B(O)O)CN1 + ClCl | 1.424 | 1.370 |